**Calculated bond strengths (isolated molecules, 298.15 K, ±0.5 kcal/mol)**

NCC(=O)C1(N)CCCCC1

bond: radicals formed; bond dissociation enthalpy (kcal/mol)
N-H: [NH]C1(C(=O)CN)CCCCC1 + [H] (hydrogen atom); 100.5
N-H: [NH]CC(=O)C1(N)CCCCC1 + [H] (hydrogen atom); 100.1
C-H: NCC(=O)C1(N)CC[CH]CC1 + [H] (hydrogen atom); 99.0
C-H: NCC(=O)C1(N)C[CH]CCC1 + [H] (hydrogen atom); 98.7
C-H: NCC(=O)C1(N)[CH]CCCC1 + [H] (hydrogen atom); 98.6
C-N: [NH2] (amino radical) + [CH2]C(=O)C1(N)CCCCC1; 80.0
C-N: NCC(=O)[C]1CCCCC1 + [NH2] (amino radical); 77.1
C-H: N[CH]C(=O)C1(N)CCCCC1 + [H] (hydrogen atom); 75.4
C-C: [CH2]N + NC1([C]=O)CCCCC1; 74.9
C-C: NC[C]=O + N[C]1CCCCC1; 74.5

C#CCC=CCC

C-H: [C]#CCC=CCC + [H] (hydrogen atom); 133.3
C-C: [C]#C + [CH2]C=CCC; 110.1
C-H: C#CC[C]=CCC + [H] (hydrogen atom); 109.6
C-H: C#CCC=[C]CC + [H] (hydrogen atom); 108.9
C-H: C#CCC=CC[CH2] + [H] (hydrogen atom); 101.6
C-C: [CH]=CCC#C + [CH2]C (ethyl radical); 101.2
C-C: C#C[CH2] + [CH]=CCC; 90.0
C-H: C#CCC=C[CH]C + [H] (hydrogen atom); 85.2
C-H: C#C[CH]C=CCC + [H] (hydrogen atom); 78.5
C-C: C#CCC=C[CH2] + [CH3] (methyl radical); 75.3

C#Cc1ccc2c(Cc3ccccc3)c[nH]c2c1

C-C: [C]#C + [c]1ccc2c(Cc3ccccc3)c[nH]c2c1; 140.5
C-H: [C]#Cc1ccc2c(Cc3ccccc3)c[nH]c2c1 + [H] (hydrogen atom); 127.5
C-H: C#Cc1ccc2c(Cc3ccccc3)[c][nH]c2c1 + [H] (hydrogen atom); 119.3
C-H: C#Cc1[c]c2[nH]cc(Cc3ccccc3)c2cc1 + [H] (hydrogen atom); 114.7
C-H: C#Cc1[c]cc2c(Cc3ccccc3)c[nH]c2c1 + [H] (hydrogen atom); 114.3
C-H: C#Cc1c[c]c2c(Cc3ccccc3)c[nH]c2c1 + [H] (hydrogen atom); 113.1
C-H: C#Cc1ccc2c(Cc3cc[c]cc3)c[nH]c2c1 + [H] (hydrogen atom); 112.9
C-H: C#Cc1ccc2c(Cc3[c]cccc3)c[nH]c2c1 + [H] (hydrogen atom); 112.8
C-H: C#Cc1ccc2c(Cc3c[c]ccc3)c[nH]c2c1 + [H] (hydrogen atom); 112.4
C-C: C#Cc1ccc2[c]c[nH]c2c1 + [CH2]c1ccccc1 (benzyl radical); 98.7
C-C: C#Cc1ccc2c([CH2])c[nH]c2c1 + [c]1ccccc1 (phenyl radical); 90.8
N-H: C#Cc1ccc2c(c1)[N]C=C2Cc1ccccc1 + [H] (hydrogen atom); 90.3
C-H: C#Cc1ccc2c([CH]c3ccccc3)c[nH]c2c1 + [H] (hydrogen atom); 81.6

COC(=O)CSCC(C)C

C-H: [CH2]C(C)CSCC(=O)OC + [H] (hydrogen atom); 101.9
C-O: C[O] (methoxy radical) + CC(C)CSC[C]=O; 100.0
C-H: [CH2]OC(=O)CSCC(C)C + [H] (hydrogen atom); 99.5
C-H: COC(=O)CSC[C](C)C + [H] (hydrogen atom); 95.3
C-H: COC(=O)CS[CH]C(C)C + [H] (hydrogen atom); 94.3
C-C: C[CH]CSCC(=O)OC + [CH3] (methyl radical); 87.0
C-H: COC(=O)[CH]SCC(C)C + [H] (hydrogen atom); 86.4
C-C: CO[C]=O + [CH2]SCC(C)C; 85.0
C-O: [CH3] (methyl radical) + CC(C)CSCC([O])=O; 84.7
C-C: [CH2]SCC(=O)OC + C[CH]C (isopropyl radical); 81.9
C-S: COC(=O)C[S] + [CH2]C(C)C; 76.0
C-S: [CH2]C(=O)OC + CC(C)C[S]; 68.9

CCCCC(CBr)C(F)(F)F

C-F: CCCCC(CBr)[C](F)F + [F] (fluorine atom); 126.6
C-H: [CH2]CCCC(CBr)C(F)(F)F + [H] (hydrogen atom); 101.4
C-H: CCC[CH]C(CBr)C(F)(F)F + [H] (hydrogen atom); 98.9
C-H: CC[CH]CC(CBr)C(F)(F)F + [H] (hydrogen atom); 98.7
C-H: C[CH]CCC(CBr)C(F)(F)F + [H] (hydrogen atom); 98.7
C-H: CCCCC([CH]Br)C(F)(F)F + [H] (hydrogen atom); 98.6
C-H: CCCC[C](CBr)C(F)(F)F + [H] (hydrogen atom); 95.7
C-C: CCCC[CH]CBr + F[C](F)F; 94.1
C-C: [CH3] (methyl radical) + [CH2]CCC(CBr)C(F)(F)F; 89.3
C-C: [CH2]CC + [CH2]C(CBr)C(F)(F)F; 89.2
C-C: [CH2]CCC + FC(F)(F)[CH]CBr; 88.7
C-C: [CH2]C (ethyl radical) + [CH2]CC(CBr)C(F)(F)F; 88.7
C-C: CCCC[CH]C(F)(F)F + [CH2]Br; 88.1
C-Br: [CH2]C(CCCC)C(F)(F)F + [Br] (bromine atom); 69.4

O=[N+]([O-])c1cccc2cc(C3CC3)[nH]c12

C-C: O=[N+]([O-])c1cccc2c[c][nH]c12 + [CH]1CC1; 121.2
C-H: O=[N+]([O-])c1cccc2[c]c(C3CC3)[nH]c12 + [H] (hydrogen atom); 120.3
C-H: O=[N+]([O-])c1[c]ccc2cc(C3CC3)[nH]c12 + [H] (hydrogen atom); 115.7
C-H: O=[N+]([O-])c1c[c]cc2cc(C3CC3)[nH]c12 + [H] (hydrogen atom); 113.8
C-H: O=[N+]([O-])c1cc[c]c2cc(C3CC3)[nH]c12 + [H] (hydrogen atom); 113.4
C-H: O=[N+]([O-])c1cccc2cc(C3[CH]C3)[nH]c12 + [H] (hydrogen atom); 108.6
N-H: O=[N+]([O-])c1cccc2c1[N]C(C1CC1)=C2 + [H] (hydrogen atom); 99.1
C-H: O=[N+]([O-])c1cccc2cc([C]3CC3)[nH]c12 + [H] (hydrogen atom); 95.5
C-N: O=[N+][O-] + [c]1cccc2cc(C3CC3)[nH]c12; 78.4

c1cc2c(cn1)ncc1nccnc12

C-H: [c]1cncc2ncc3nccnc3c12 + [H] (hydrogen atom); 114.5
C-H: [c]1cc2c(cn1)ncc1nccnc12 + [H] (hydrogen atom); 108.7
C-H: [c]1nccc2c1ncc1nccnc12 + [H] (hydrogen atom); 108.3
C-H: [c]1cnc2c(cnc3cnccc32)n1 + [H] (hydrogen atom); 107.6
C-H: [c]1nc2cnccc2c2nccnc12 + [H] (hydrogen atom); 107.3
C-H: [c]1cnc2cnc3cnccc3c2n1 + [H] (hydrogen atom); 107.2